Electron affinities of radicals, computed (gas phase, 298.15 K, from a machine-learned potential, ±1.7 kJ/mol)

radical	anion	electron affinity (kJ/mol)
COC=C[NH]	COC=C[NH-]	90.4
COC=C[S]	COC=C[S-]	178.3